## Bird cut from silver, Ag40, computed

Root-mean-square spreads of the atoms along three axes (Å): as cut 5.2 × 3.3 × 1.3, relaxed 3.0 × 2.4 × 1.9

Energy released: 16.4 eV, error not measured

## Cross cut from gold, Au40

Root-mean-square spreads of the atoms along three axes (Å): as cut 3.6 × 3.5 × 3.2, relaxed 3.0 × 2.5 × 1.9

Energy released: 31.2 eV, error not measured

## Octopus cut from table salt, Na30Cl30

Root-mean-square spreads of the atoms along three axes (Å): as cut 5.7 × 4.6 × 2.2, relaxed 4.8 × 3.1 × 1.9

Energy released: 34.0 eV, ±2%

As cut (Å):
Cl (-8.26, -2.72, -2.75); Na (-8.24, -2.74, -0.03); Na (-8.22, 2.74, -5.49); Cl (-8.27, 2.76, -2.77); Na (-8.22, 2.76, 0.01); Cl (-8.29, 5.51, -5.51); Na (-8.28, 5.45, -2.74); Cl (-5.49, -2.76, 0.01); Cl (-5.54, 2.76, -0.02); Cl (-2.74, -10.98, -5.52); Na (-2.76, -8.25, -5.51); Cl (-2.72, -8.26, -2.72); Na (-2.74, -8.28, 0.01); Cl (-2.77, -5.47, 0.01); Na (-2.73, -2.77, -0.00); Na (-2.76, 0.00, -2.74); Cl (-2.78, 0.03, -0.00); Na (-2.74, 2.73, -0.01); Cl (-2.72, 5.45, -0.01); Na (-2.74, 8.25, -5.51); Cl (-2.74, 8.21, -2.74); Na (-2.76, 8.26, -0.06); Cl (-2.77, 8.27, 2.73); Cl (-2.72, 11.00, -5.51); Na (-0.03, -5.52, -0.01); Na (-0.02, -2.77, -2.75); Cl (0.02, -2.79, 0.01); Cl (0.00, -0.01, -2.79); Na (-0.01, 0.00, -0.02); Cl (-0.01, -0.00, 2.79); Na (0.02, 2.72, -2.78); Cl (0.00, 2.76, 0.03); Na (0.03, 2.71, 2.73); Na (-0.00, 5.56, 0.00); Cl (2.77, -8.28, -2.72); Na (2.75, -8.25, 0.01); Cl (2.74, -5.48, 0.00); Na (2.74, -2.72, 0.01); Na (2.78, 0.01, -2.73); Cl (2.70, 0.02, -0.02); Na (2.74, -0.01, 2.77); Cl (2.73, 2.77, -2.76); Na (2.73, 2.77, 0.01); Cl (2.75, 5.50, -0.02); Na (2.74, 5.50, 2.79); Cl (2.71, 8.26, -2.74); Na (2.75, 8.30, -0.00); Cl (2.74, 8.24, 2.75); Na (5.53, -11.00, -5.46); Cl (5.56, -8.23, -5.51); Na (5.50, -8.28, -2.75); Cl (5.49, -2.74, -0.02); Na (5.53, -0.02, 0.00); Cl (5.53, 2.77, 0.01); Na (5.49, 8.23, -2.75); Cl (5.51, 8.27, -0.02); Cl (8.22, -2.76, -2.72); Na (8.26, -2.74, -0.04); Cl (8.28, 2.70, -2.76); Na (8.27, 2.73, 0.03)

Relaxed (Å):
Cl (-3.47, 1.09, -4.46); Na (-3.15, -1.16, -3.07); Na (-4.00, 3.69, -5.41); Cl (-6.33, 3.28, -3.93); Na (-7.59, 3.26, -1.65); Cl (-1.21, 4.17, -4.97); Na (-2.32, 6.37, -3.94); Cl (-2.88, -3.87, -2.83); Cl (-5.68, 2.27, -0.11); Cl (2.69, -3.15, -2.79); Na (2.90, -5.73, -2.15); Cl (0.32, -6.22, -2.28); Na (-2.33, -6.32, -2.13); Cl (-2.54, -6.10, 0.43); Na (-2.94, -3.50, -0.12); Na (-4.22, 2.53, -2.34); Cl (-3.35, -0.88, -0.34); Na (-3.25, 1.63, 0.83); Cl (-3.75, 5.22, -1.93); Na (-6.01, 5.88, -3.32); Cl (-7.38, 5.75, -1.01); Na (-5.22, 4.91, 0.30); Cl (-2.97, 4.24, 1.71); Cl (-4.47, 6.32, -5.42); Na (0.06, -5.71, 0.40); Na (-0.17, -3.50, -2.68); Cl (-0.25, -3.10, 0.06); Cl (-0.45, -0.93, -3.28); Na (-0.72, -0.41, -0.42); Cl (-0.19, 1.17, 2.00); Na (-0.95, 1.73, -3.91); Cl (-1.52, 2.24, -1.25); Na (-0.61, 3.69, 2.58); Na (-1.50, 4.98, -0.57); Cl (5.34, -6.73, -2.02); Na (4.75, -7.28, 0.48); Cl (2.85, -5.41, 0.64); Na (2.35, -2.76, 0.05); Na (2.17, -0.39, -3.19); Cl (1.98, -0.21, -0.55); Na (2.39, 0.56, 2.00); Cl (1.68, 2.23, -3.31); Na (1.13, 2.41, -0.57); Cl (0.90, 4.72, 0.74); Na (3.72, 4.99, 0.65); Cl (-0.26, 6.75, -2.28); Na (1.86, 7.08, -0.71); Cl (3.55, 7.47, 1.17); Na (5.19, -2.39, -2.98); Cl (6.17, -2.83, -0.63); Na (7.14, -5.28, -0.78); Cl (3.90, -1.63, 2.05); Na (4.86, -0.25, -0.15); Cl (4.05, 2.30, 0.53); Na (1.07, 4.85, -3.62); Cl (3.35, 5.20, -2.10); Cl (6.67, -6.04, 1.66); Na (5.15, -3.90, 1.72); Cl (4.91, 0.18, -2.85); Na (4.12, 2.70, -2.28)

## Six-legged bug cut from different solids and heated, 1.5 ps at each temperature

| cut from | atoms | 300 K | 700 K | 1100 K | 1600 K | 2200 K |
| --- | --- | --- | --- | --- | --- | --- |
| copper | Cu54 | loses its shape without heat | loses its shape without heat | loses its shape without heat | loses its shape without heat | loses its shape without heat |
| gold | Au40 | loses its shape without heat | loses its shape without heat | loses its shape without heat | loses its shape without heat | loses its shape without heat |
| silver chloride | Ag16Cl16 | loses its shape without heat | loses its shape without heat | loses its shape without heat | loses its shape without heat | loses its shape without heat |
| magnesium oxide | Mg25O25 | bends but holds | bends but holds | bends but holds | rearranges | loses its order |
| silver chloride | Ag18Cl18 | loses its shape without heat | loses its shape without heat | loses its shape without heat | loses its shape without heat | loses its shape without heat |
| germanium | Ge28H36 | holds its shape | holds its shape | holds its shape | holds its shape | holds its shape |
| silver | Ag56 | loses its shape without heat | loses its shape without heat | loses its shape without heat | loses its shape without heat | loses its shape without heat |
| potassium bromide | K29Br29 | loses its shape without heat | loses its shape without heat | loses its shape without heat | loses its shape without heat | loses its shape without heat |
| lithium fluoride | Li26F26 | bends but holds | bends but holds | rearranges | loses its order | loses its order and sheds a piece |
| calcium oxide | Ca24O24 | loses its shape without heat | loses its shape without heat | loses its shape without heat | loses its shape without heat | loses its shape without heat |
| magnesium oxide | Mg22O22 | bends but holds | bends but holds | bends but holds | bends but holds | rearranges |
| silver chloride | Ag34Cl34 | loses its shape without heat | loses its shape without heat | loses its shape without heat | loses its shape without heat | loses its shape without heat |
| silicon | H28Si30 | holds its shape | holds its shape | holds its shape | holds its shape | holds its shape |
| diamond | C37H38 | holds its shape | holds its shape | holds its shape | holds its shape | holds its shape |
| calcium oxide | Ca25O25 | loses its shape without heat | loses its shape without heat | loses its shape without heat | loses its shape without heat | loses its shape without heat |
| calcium oxide | Ca17O17 | loses its shape without heat | loses its shape without heat | loses its shape without heat | loses its shape without heat | loses its shape without heat |
| magnesium oxide | Mg34O34 | bends but holds | bends but holds | bends but holds | rearranges | rearranges |
| silicon | H68Si62 | holds its shape | holds its shape | holds its shape | holds its shape | holds its shape |
| lithium fluoride | Li19F19 | loses its shape without heat | loses its shape without heat | loses its shape without heat | loses its shape without heat | loses its shape without heat |
| silicon carbide | C12H38Si13 | holds its shape | holds its shape | holds its shape | holds its shape | holds its shape |
| diamond | C34H38 | holds its shape | holds its shape | holds its shape | holds its shape | holds its shape |
| diamond | C27H32 | holds its shape | holds its shape | holds its shape | holds its shape | holds its shape |
| lithium fluoride | Li24F24 | bends but holds | rearranges | loses its order | loses its order | loses its order and sheds a piece |
| lithium fluoride | Li20F20 | loses its shape without heat | loses its shape without heat | loses its shape without heat | loses its shape without heat | loses its shape without heat |
| potassium bromide | K18Br18 | loses its shape without heat | loses its shape without heat | loses its shape without heat | loses its shape without heat | loses its shape without heat |
| silver chloride | Ag27Cl27 | loses its shape without heat | loses its shape without heat | loses its shape without heat | loses its shape without heat | loses its shape without heat |
| diamond | C17H22 | holds its shape | holds its shape | holds its shape | holds its shape | holds its shape |
| germanium | Ge38H42 | holds its shape | holds its shape | holds its shape | holds its shape | loses a piece |
| silver | Ag52 | loses its shape without heat | loses its shape without heat | loses its shape without heat | loses its shape without heat | loses its shape without heat |
| silicon carbide | C8H20Si7 | holds its shape | holds its shape | holds its shape | holds its shape | holds its shape |
| lithium fluoride | Li30F30 | loses its shape without heat | loses its shape without heat | loses its shape without heat | loses its shape without heat | loses its shape without heat |
| calcium oxide | Ca18O18 | loses its shape without heat | loses its shape without heat | loses its shape without heat | loses its shape without heat | loses its shape without heat |
| silicon carbide | C9H24Si8 | holds its shape | holds its shape | holds its shape | holds its shape | holds its shape |
| copper chloride | Cu20Cl20 | loses its shape without heat | loses its shape without heat | loses its shape without heat | loses its shape without heat | loses its shape without heat |
| lithium fluoride | Li31F31 | loses its shape without heat | loses its shape without heat | loses its shape without heat | loses its shape without heat | loses its shape without heat |
| table salt | Na21Cl21 | bends but holds | bends but holds | rearranges | loses its order | loses its order and sheds a piece |
| calcium oxide | Ca34O34 | bends but holds | bends but holds | bends but holds | rearranges | rearranges |